Reaction thermochemistry (calculated, gas phase, 298.15 K, ±0.7 kcal/mol)

reaction: type; heat of reaction (kcal/mol); Gibbs energy of reaction (kcal/mol)
- C=Cc1ccncc1C(N)=O + C → C=C + Cc1ccncc1C(N)=O: exchange of groups with methane; 5.0; 3.9
- C=Cc1ccncc1C(N)=O + Cl → NC(=O)c1cnccc1CCCl: addition of hydrogen chloride to the C=C bond; -15.1; -4.3
- C=Cc1ccncc1C(N)=O + O[N+](=O)[O-] → C=Cc1c(C(N)=O)cncc1[N+](=O)[O-] + O: nitration of the aromatic ring with nitric acid; -22.7; -21.5
- C=Cc1ccncc1C(N)=O + C → C=Cc1ccncc1C + NC=O: exchange of groups with methane; 6.0; 3.4
- C=Cc1ccncc1C=O + O[N+](=O)[O-] → C=Cc1c(C=O)cncc1[N+](=O)[O-] + O: nitration of the aromatic ring with nitric acid; -22.6; -21.3
- C=Cc1ccncc1C=O + ClCl → C=Cc1ccnc(Cl)c1C=O + Cl: chlorination of the aromatic ring; -28.0; -27.5
- C=Cc1ccncc1C=O + C#N → C=Cc1ccncc1C(O)C#N: addition of hydrogen cyanide to the carbonyl group; -9.6; 1.5
- C=Cc1ccncc1C=O + ClCl → C=Cc1c(Cl)cncc1C=O + Cl: chlorination of the aromatic ring; -26.3; -25.7